Conformers (calculated, gas phase, atoms numbered as in the SMILES, hydrogens last, machine-learned potential, ±0.1 kcal/mol):

CN[C@@H]1CCS[C@@H](F)C1:

{"conformer": "1", "shape": "C1-N2-C3-C4 -74°; N2 on C3 equatorial; F8 on C7 axial", "relative_energy_kcal_per_mol": 0.00}
{"conformer": "2", "shape": "C1-N2-C3-C4 56°; N2 on C3 equatorial; F8 on C7 axial", "relative_energy_kcal_per_mol": 1.55}
{"conformer": "3", "shape": "C1-N2-C3-C4 -167°; N2 on C3 axial; F8 on C7 equatorial", "relative_energy_kcal_per_mol": 2.60}
{"conformer": "4", "shape": "C1-N2-C3-C4 -173°", "relative_energy_kcal_per_mol": 3.19}
{"conformer": "5", "shape": "C1-N2-C3-C4 -69°", "relative_energy_kcal_per_mol": 4.00}

CN[C@@H]1CCS[C@H](F)C1:

{"conformer": "1", "shape": "C1-N2-C3-C4 -164°; N2 on C3 equatorial; F8 on C7 equatorial", "relative_energy_kcal_per_mol": 0.00}
{"conformer": "2", "shape": "C1-N2-C3-C4 66°; N2 on C3 equatorial; F8 on C7 equatorial", "relative_energy_kcal_per_mol": 1.29}
{"conformer": "3", "shape": "C1-N2-C3-C4 -66°", "relative_energy_kcal_per_mol": 1.36}
{"conformer": "4", "shape": "C1-N2-C3-C4 -60°", "relative_energy_kcal_per_mol": 1.99}
{"conformer": "5", "shape": "C1-N2-C3-C4 -66°", "relative_energy_kcal_per_mol": 2.56}

CN[C@@H]1CCS[C@@H]1C(=O)O:

{"conformer": "1", "shape": "C1-N2-C3-C4 -71°; S6-C7-C8-O9 -97°; C7-C8-O10-H21 -177°; hydrogen bond N2-H···O9 2.26 Å", "relative_energy_kcal_per_mol": 0.00}
{"conformer": "2", "shape": "C1-N2-C3-C4 -173°; S6-C7-C8-O9 176°; C7-C8-O10-H21 5°", "relative_energy_kcal_per_mol": 0.83}
{"conformer": "3", "shape": "C1-N2-C3-C4 -168°; S6-C7-C8-O9 129°; C7-C8-O10-H21 -178°", "relative_energy_kcal_per_mol": 1.30}
{"conformer": "4", "shape": "C1-N2-C3-C4 -73°; S6-C7-C8-O9 -124°; C7-C8-O10-H21 -179°; hydrogen bond N2-H···O9 2.06 Å", "relative_energy_kcal_per_mol": 1.61}
{"conformer": "5", "shape": "C1-N2-C3-C4 -73°; S6-C7-C8-O9 96°; C7-C8-O10-H21 177°", "relative_energy_kcal_per_mol": 2.04}